**Reaction energies, computed (gas phase, 298.15 K, ±0.8 kcal/mol)**

{"reaction": "C#CCC(CCN)Cc1ccccc1 + ClCl -> C#CCC(CCN)Cc1cccc(Cl)c1 + Cl", "type": "chlorination of the aromatic ring", "heat_of_reaction_kcal_per_mol": -29.5, "gibbs_energy_of_reaction_kcal_per_mol": -28.4}
{"reaction": "C#CCC(CCN)Cc1ccccc1 + [H][H] -> C=CCC(CCN)Cc1ccccc1", "type": "hydrogenation of the C#C bond to C=C", "heat_of_reaction_kcal_per_mol": -38.5, "gibbs_energy_of_reaction_kcal_per_mol": -29.6}